**Computed conformers (isolated molecules, atoms numbered as in the SMILES, hydrogens last, machine-learned potential, ±0.1 kcal/mol)**

N#CC(C#N)S(=O)(=O)[C@@]1(N)N[C@](N)(Br)O[C@@H]1F

conformer: shape | energy above the lowest (kcal/mol)
1: C2-C3-S6-O7 67°; C3-S6-C9-N10 -41°; S6-C9-N10-H19 169°; N11-C12-N13-H22 -170° | 0.00
2: C2-C3-S6-O7 -65°; C3-S6-C9-N10 -101°; S6-C9-N10-H19 46°; N11-C12-N13-H22 57° | 0.39
3: C2-C3-S6-O7 88°; C3-S6-C9-N10 -151°; S6-C9-N10-H19 27°; N11-C12-N13-H22 -174°; hydrogen bond N10-H···O7 2.25 Å | 0.59
4: C2-C3-S6-O7 -168°; C3-S6-C9-N10 -151°; S6-C9-N10-H19 -95°; N11-C12-N13-H22 -169°; hydrogen bond N10-H···O7 2.27 Å | 0.97
5: C2-C3-S6-O7 168°; C3-S6-C9-N10 -92°; S6-C9-N10-H19 -72°; N11-C12-N13-H22 179° | 3.68

C=C[C@@H](C)[C@@](C)(N)c1cncc2c[nH]nc12

1: C1-C2-C3-C4 131°; C2-C3-C5-C6 -57°; C3-C5-N7-H27 59°; C3-C5-C8-C9 113°; hydrogen bond N7-H···N15 2.25 Å | 0.00
2: C1-C2-C3-C4 120°; C2-C3-C5-C6 62°; C3-C5-N7-H27 -165°; C3-C5-C8-C9 91°; hydrogen bond N7-H···N15 2.13 Å | 1.04
3: C1-C2-C3-C4 110°; C2-C3-C5-C6 -64°; C3-C5-N7-H27 176°; C3-C5-C8-C9 115° | 1.09
4: C1-C2-C3-C4 129°; C2-C3-C5-C6 -56°; C3-C5-N7-H27 -176°; C3-C5-C8-C9 -88° | 1.70
5: C1-C2-C3-C4 120°; C2-C3-C5-C6 61°; C3-C5-N7-H27 -53°; C3-C5-C8-C9 93°; hydrogen bond N7-H···N15 2.13 Å | 1.79

C=C[C@@H](C)[C@](C)(N)c1cncc2c[nH]nc12

1: C1-C2-C3-C4 116°; C2-C3-C5-C6 -74°; C3-C5-N7-H27 -66°; C3-C5-C8-C9 -116° | 0.00
2: C1-C2-C3-C4 -4°; C2-C3-C5-C6 -72°; C3-C5-N7-H27 177°; C3-C5-C8-C9 -115°; hydrogen bond N7-H···N15 2.30 Å | 0.26
3: C1-C2-C3-C4 -16°; C2-C3-C5-C6 57°; C3-C5-N7-H27 55°; C3-C5-C8-C9 116° | 0.56
4: C1-C2-C3-C4 124°; C2-C3-C5-C6 62°; C3-C5-N7-H27 -50°; C3-C5-C8-C9 127° | 0.57
5: C1-C2-C3-C4 -3°; C2-C3-C5-C6 53°; C3-C5-N7-H27 176°; C3-C5-C8-C9 121° | 2.29

C=C[C@@H]1C[C@H](O)CO1

1: C1-C2-C3-C4 117°; C4-C5-O6-H16 -51° | 0.00
2: C1-C2-C3-C4 -117°; C4-C5-O6-H16 -57° | 2.54
3: C1-C2-C3-C4 -118°; C4-C5-O6-H16 172° | 2.56
4: C1-C2-C3-C4 119°; C4-C5-O6-H16 170° | 2.66
5: C1-C2-C3-C4 115°; C4-C5-O6-H16 -57° | 2.66

CNC[C@@H]1CN[C@@H](C#N)[C@@H](NC(C)=O)C1

1: C1-N2-C3-C4 177°; N2-C3-C4-C5 -66°; C7-C10-N11-C12 -71°; C10-N11-C12-C13 174°; C3 on C4 axial; C8 on C7 axial; N11 on C10 equatorial | 0.00
2: C1-N2-C3-C4 180°; N2-C3-C4-C5 -61°; C7-C10-N11-C12 -156°; C10-N11-C12-C13 179°; C3 on C4 equatorial; C8 on C7 equatorial; N11 on C10 axial | 0.93
3: C1-N2-C3-C4 179°; N2-C3-C4-C5 -171°; C7-C10-N11-C12 -158°; C10-N11-C12-C13 -179°; C3 on C4 equatorial; C8 on C7 equatorial; N11 on C10 axial | 1.88
4: C1-N2-C3-C4 72°; N2-C3-C4-C5 -104°; C7-C10-N11-C12 -73°; C10-N11-C12-C13 175°; C3 on C4 axial; C8 on C7 axial; N11 on C10 equatorial | 2.88
5: C1-N2-C3-C4 70°; N2-C3-C4-C5 167°; C7-C10-N11-C12 -148°; C10-N11-C12-C13 16°; C3 on C4 axial; C8 on C7 axial; N11 on C10 equatorial | 3.80

CNC[C@@H]1CN[C@H](C#N)[C@@H](NC(C)=O)C1

1: C1-N2-C3-C4 -174°; N2-C3-C4-C5 -63°; C7-C10-N11-C12 -75°; C10-N11-C12-C13 -173°; C3 on C4 equatorial; C8 on C7 axial; N11 on C10 axial | 0.00
2: C1-N2-C3-C4 177°; N2-C3-C4-C5 66°; C7-C10-N11-C12 -74°; C10-N11-C12-C13 -175°; C3 on C4 equatorial; C8 on C7 axial; N11 on C10 axial | 0.80
3: C1-N2-C3-C4 173°; N2-C3-C4-C5 171°; C7-C10-N11-C12 -159°; C10-N11-C12-C13 174°; C3 on C4 axial; C8 on C7 equatorial; N11 on C10 equatorial | 0.87
4: C1-N2-C3-C4 57°; N2-C3-C4-C5 179°; C7-C10-N11-C12 -76°; C10-N11-C12-C13 -174°; C3 on C4 equatorial; C8 on C7 axial; N11 on C10 axial | 1.05
5: C1-N2-C3-C4 180°; N2-C3-C4-C5 -63°; C7-C10-N11-C12 -160°; C10-N11-C12-C13 175°; C3 on C4 axial; C8 on C7 equatorial; N11 on C10 equatorial | 1.62